Tautomers, calculated (isolated molecules, 298.15 K, machine-learned potential, ±1.5 kJ/mol)

tautomer A: tautomer B | ΔH (A to B) (kJ/mol) | ΔG (A to B) (kJ/mol) | B at equilibrium (%)
O=C(O)C1C2C=CC21: OC(O)=C1C2C=CC12 | 159.7 | 156.8 | <1
O=CC1C2C=CC12: OC=C1C2C=CC12 | 79.5 | 80.2 | <1